Isomers, calculated (isolated molecules, 298.15 K, ±0.3 kcal/mol)

C9H17N3O5S2

isomer	enthalpy above the lowest of these (kcal/mol)
O=S(=O)(N[C@@H]1COCN[C@@]1(O)/C=N\O)[C@@H]1CCSC1	2.0
O=S(=O)(N[C@@H]1COCN[C@]1(O)/C=N/O)[C@H]1CCSC1	1.2
O=S(=O)(N[C@@H]1COCN[C@@]1(O)/C=N/O)[C@H]1CCSC1	0.6
O=S(=O)(N[C@@H]1COCN[C@@]1(O)/C=N/O)[C@@H]1CCSC1	0.0

C20H28S4

isomer	enthalpy above the lowest of these (kcal/mol)
C[C@@H]1[C@H](CS[C@@H]2CCCS2)[C@@H]2SCC[C@H]2C[C@@H]1Sc1ccccc1	3.9
C[C@@H]1[C@@H](CS[C@@H]2CCCS2)[C@H]2SCC[C@@H]2C[C@H]1Sc1ccccc1	2.6
C[C@@H]1[C@@H](CS[C@H]2CCCS2)[C@@H]2SCC[C@H]2C[C@@H]1Sc1ccccc1	1.2
C[C@@H]1[C@@H](CS[C@H]2CCCS2)[C@@H]2SCC[C@@H]2C[C@H]1Sc1ccccc1	0.0

C19H24N4O

isomer	enthalpy above the lowest of these (kcal/mol)
NC(=O)[C@@]12NCCC[C@@H]1CCC[C@H]2/C=N\c1cccc2c[nH]cc12	5.7
NC(=O)[C@@]12NCCC[C@H]1CCC[C@@H]2/C=N\c1cccc2c[nH]cc12	4.6
NC(=O)[C@@]12NCCC[C@@H]1CCC[C@H]2/C=N/c1cccc2c[nH]cc12	1.4
NC(=O)[C@@]12NCCC[C@@H]1CCC[C@@H]2/C=N/c1cccc2c[nH]cc12	0.0

C8H12ClNO2

isomer	enthalpy above the lowest of these (kcal/mol)
C=C(/C=N\O)[C@@H]1CC[C@@H](Cl)OC1	4.2
C=C(/C=N\O)[C@@H]1CC[C@H](Cl)OC1	1.0
C=C(/C=N/O)[C@@H]1CC[C@H](Cl)OC1	0.1
C=C(/C=N/O)[C@@H]1CC[C@@H](Cl)OC1	0.0